Conformers of CCOCO[C@H]1OCC[C@H](NN)[C@@H]1[N+](=O)[O-], computed (gas phase, atoms numbered as in the SMILES, hydrogens last, ±0.1 kcal/mol):

conformer: shape, relative energy (kcal/mol)
1: C1-C2-O3-C4 87°; C2-O3-C4-O5 71°; O3-C4-O5-C6 66°; C4-O5-C6-O7 76°; C9-C10-N11-N12 75°; O5 on C6 equatorial; N11 on C10 axial; N14 on C13 equatorial; hydrogen bond N11-H···O16 2.18 Å, 0.00
2: C1-C2-O3-C4 178°; C2-O3-C4-O5 69°; O3-C4-O5-C6 68°; C4-O5-C6-O7 68°; C9-C10-N11-N12 168°; O5 on C6 axial; N11 on C10 equatorial; N14 on C13 axial, 0.20
3: C1-C2-O3-C4 179°; C2-O3-C4-O5 -178°; O3-C4-O5-C6 68°; C4-O5-C6-O7 73°; C9-C10-N11-N12 76°; O5 on C6 equatorial; N11 on C10 axial; N14 on C13 equatorial; hydrogen bond N11-H···O15 2.13 Å, 2.88
4: C1-C2-O3-C4 -179°; C2-O3-C4-O5 69°; O3-C4-O5-C6 67°; C4-O5-C6-O7 69°; C9-C10-N11-N12 -50°; O5 on C6 axial; N11 on C10 equatorial; N14 on C13 axial; hydrogen bond N12-H···O15 2.08 Å, 3.66
5: C1-C2-O3-C4 -178°; C2-O3-C4-O5 -176°; O3-C4-O5-C6 -72°; C4-O5-C6-O7 -45°; C9-C10-N11-N12 75°; O5 on C6 equatorial; N11 on C10 axial; N14 on C13 equatorial; hydrogen bond N11-H···O16 2.20 Å, 4.24